# Reaction enthalpies from bond strengths, computed (isolated molecules, 298.15 K, bond dissociation enthalpies in kJ/mol, ±2 kJ/mol)

CC(=O)N=Cc1cccs1 + water (O) → acetic acid (CC(=O)O) + N=Cc1cccs1
Broken: C-N in CC(=O)N=Cc1cccs1 333.4, O-H in water (O) 496.4
Formed: C-O in acetic acid (CC(=O)O) 457.5, N-H in N=Cc1cccs1 386.9
ΔH = 829.8 - 844.4 = -14.6 kJ/mol

COP(C)(=O)OCO + water (O) → hydrogen peroxide (OO) + COP(C)(=O)OC
Broken: O-C in COP(C)(=O)OCO 429.3, O-H in water (O) 496.4
Formed: O-O in hydrogen peroxide (OO) 209.5, C-H in COP(C)(=O)OC 411.9
ΔH = 925.7 - 621.4 = 304.3 kJ/mol

CC(C)(C)CNC(=O)c1cccc(C(F)(F)F)c1 + hydrogen chloride (Cl) → CC(C)(C)CNC(=O)c1cccc(Cl)c1 + fluoroform (FC(F)F)
Broken: C-C in CC(C)(C)CNC(=O)c1cccc(C(F)(F)F)c1 461.3, Cl-H in hydrogen chloride (Cl) 431.1
Formed: C-Cl in CC(C)(C)CNC(=O)c1cccc(Cl)c1 404.6, C-H in fluoroform (FC(F)F) 446.1
ΔH = 892.4 - 850.7 = 41.7 kJ/mol

COCSCNC(C)=O + hydrogen chloride (Cl) → chloromethane (CCl) + CC(=O)NCSCO
Broken: C-O in COCSCNC(C)=O 344.8, Cl-H in hydrogen chloride (Cl) 431.1
Formed: C-Cl in chloromethane (CCl) 349.7, O-H in CC(=O)NCSCO 445.3
ΔH = 775.9 - 795.0 = -19.1 kJ/mol